Computed conformers of OCCC[C@H](CO)[C@@H]1CO1 (isolated molecules, atoms numbered as in the SMILES, hydrogens last, ±0.004 eV)

| conformer | shape | ΔE (eV) |
| --- | --- | --- |
| 1 | H11-O1-C2-C3 70°; O1-C2-C3-C4 62°; C2-C3-C4-C5 179°; C3-C4-C5-C6 -176°; C4-C5-C6-O7 168°; hydrogen bond O7-H···O10 2.04 Å | 0.000 |
| 2 | H11-O1-C2-C3 171°; O1-C2-C3-C4 47°; C2-C3-C4-C5 66°; C3-C4-C5-C6 -73°; C4-C5-C6-O7 -49°; hydrogen bond O7-H···O1 2.00 Å | 0.013 |
| 3 | H11-O1-C2-C3 -179°; O1-C2-C3-C4 179°; C2-C3-C4-C5 65°; C3-C4-C5-C6 179°; C4-C5-C6-O7 167°; hydrogen bond O7-H···O10 2.04 Å | 0.014 |
| 4 | H11-O1-C2-C3 -72°; O1-C2-C3-C4 61°; C2-C3-C4-C5 62°; C3-C4-C5-C6 -179°; C4-C5-C6-O7 167°; hydrogen bond O7-H···O10 2.04 Å | 0.020 |
| 5 | H11-O1-C2-C3 62°; O1-C2-C3-C4 46°; C2-C3-C4-C5 68°; C3-C4-C5-C6 -72°; C4-C5-C6-O7 -48°; hydrogen bond O7-H···O1 1.99 Å | 0.022 |